# Computed proton affinities (gas phase, 298.15 K, machine-learned potential, ±2 kJ/mol)

## C#CCOC(=O)C(O)C=O

| ion formed | atom | proton affinity (kJ/mol) |
| --- | --- | --- |
| C#CCOC(=[OH+])C(O)C=O | O | 824 |
| C#CCOC(=O)C(O)C=[OH+] | O | 800 |
| C#CCOC(=O)C([OH2+])C=O | O | 798 |
| C#CC[OH+]C(=O)C(O)C=O | O | 753 |

## C#CCOC(=O)C(O)CC

| ion formed | atom | proton affinity (kJ/mol) |
| --- | --- | --- |
| C#CCOC(=[OH+])C(O)CC | O | 845 |
| C#CC[OH+]C(=O)C(O)CC | O | 770 |

## C#CCOC(=O)C(O)CN

| ion formed | atom | proton affinity (kJ/mol) |
| --- | --- | --- |
| C#CCOC(=O)C(O)C[NH3+] | N | 935 |

## C#CCOC(=O)C(O)N(C)C

| ion formed | atom | proton affinity (kJ/mol) |
| --- | --- | --- |
| C#CCOC(=O)C(O)[NH+](C)C | N | 944 |
| C#CCOC(=[OH+])C(O)N(C)C | O | 849 |

## C#CCOC(=O)C(O)NC(C)=O

| ion formed | atom | proton affinity (kJ/mol) |
| --- | --- | --- |
| C#CCOC(=O)C(O)NC(C)=[OH+] | O | 891 |

## C#CCOC(=O)C(O)OC

| ion formed | atom | proton affinity (kJ/mol) |
| --- | --- | --- |
| C#CCOC(=[OH+])C(O)OC | O | 829 |
| C#CCOC(=O)C(O)[OH+]C | O | 804 |
| C#CCOC(=O)C([OH2+])OC | O | 795 |
| C#CC[OH+]C(=O)C(O)OC | O | 756 |